# Calculated reaction thermochemistry (gas phase, 298.15 K, ±4 kJ/mol)

{"reaction": "O=S(=O)(CS)NC(Cl)Br + Cl = O=S(=O)(CS)NCBr + ClCl", "type": "reverse of the chlorination of a saturated carbon", "delta_h_kj_per_mol": 95, "gibbs_energy_of_reaction_kj_per_mol": 92}
{"reaction": "CCc1ccccc1 + CNS(=O)(=O)CS = O=S(=O)(CS)NCCc1ccccc1 + C", "type": "reverse of the exchange of groups with methane", "delta_h_kj_per_mol": -25, "gibbs_energy_of_reaction_kj_per_mol": -10}
{"reaction": "O=[N+]([O-])c1ccc(CNS(=O)(=O)CS)cc1 + O = O=S(=O)(CS)NCc1ccccc1 + O[N+](=O)[O-]", "type": "reverse of the nitration of the aromatic ring with nitric acid", "delta_h_kj_per_mol": 118, "gibbs_energy_of_reaction_kj_per_mol": 113}
{"reaction": "O=S(=O)(Cc1ccc(Cl)cc1)NCC(F)(F)F + Cl = O=S(=O)(Cc1ccccc1)NCC(F)(F)F + ClCl", "type": "reverse of the chlorination of the aromatic ring", "delta_h_kj_per_mol": 120, "gibbs_energy_of_reaction_kj_per_mol": 115}